**Calculated heats of reaction (isolated molecules, 298.15 K, ±2 kJ/mol)**

reaction: type | heat of reaction (kJ/mol) | Gibbs energy of reaction (kJ/mol)
- C=CCCC(F)C=C + [H][H] = C=CCCC(F)CC: hydrogenation of the C=C bond | -133.9 | -98.3
- C=CCCC(N)C=C + Br = C=CC(N)CCCCBr: addition of hydrogen bromide to the C=C bond | -70.9 | -26.4
- C=CCCC(S)C=C + C = C=CCCC + C=CCS: exchange of groups with methane | 22.0 | 11.2
- C=CC(C#CC)N=C=O + Br = CC#CC(N=C=O)C(C)Br: addition of hydrogen bromide to the C=C bond | -85.3 | -38.5
- C=CC(C)N=C=O + O = CC(CCO)N=C=O: addition of water to the C=C bond | -42.4 | 3.2
- C=CC(C=O)N=C=O + CO = C=CC(N=C=O)C(O)OC: addition of methanol to the carbonyl group | -58.0 | -4.2
- C=CC(CC#N)N=C=O + Br = CC(Br)C(CC#N)N=C=O: addition of hydrogen bromide to the C=C bond | -85.7 | -36.8
- C=CC(CC(=O)O)N=C=O + BrBr = O=C=NC(CC(=O)O)C(Br)CBr: addition of bromine to the C=C bond | -122.3 | -71.6
- C=CC(CC(C)=O)N=C=O + [H][H] = CCC(CC(C)=O)N=C=O: hydrogenation of the C=C bond | -134.7 | -98.1
- C=CC(CC)N=C=O + O = CCC(N=C=O)C(C)O: addition of water to the C=C bond | -57.5 | -8.3
- C=CC(CCO)N=C=O = C=CC(CC=O)N=C=O + [H][H]: loss of hydrogen from the alcohol | 73.9 | 36.7
- C=CC(CCl)N=C=O + O = O=C=NC(CCl)CCO: addition of water to the C=C bond | -41.8 | 5.8